Isomers, computed (gas phase, 298.15 K):

C7H13NO3 (±0.9 kJ/mol)

isomer: enthalpy above the lowest of these (kJ/mol)
- O=C(CCCO)/N=C/CCO: 1.1
- O=C(CCCO)/N=C\CCO: 0.0

C7H10O3S (±0.9 kJ/mol)

- CC(=O)C[C@H](O)/C=C/C(=O)S: 0.0
- CC(=O)C[C@H](O)/C=C\C(=O)S: 3.9

C14H17N7O2S (±1.4 kJ/mol)

- O=C(N[C@H]1CCCCC[C@@H]1NC(=O)c1ncsn1)c1ccnnn1: 0.0
- O=C(N[C@H]1CCCCC[C@H]1NC(=O)c1ncsn1)c1ccnnn1: 0.0

C16H18N4 (±4 kJ/mol)

- C(=C/c1nc2c([nH]1)C[C@H]1CCC[C@@H]1C2)/c1ncccn1: 0.0
- N#C[C@H](CCc1ccc[nH]1)c1cnc2c(c1)CCNC2: 54.7
- CC(C)c1cnnc(CCCc2ccnc(C#N)c2)c1: 115.3
- Cc1ccc(CNc2ccc3n[nH]cc3c2)c(N)c1C: 34.1
- CNc1ccc2ncncc2c1C#CN1CCCCC1: 182.1

C10H9N5 (±1 kJ/mol)

- Nc1ccc(/N=C/c2ccncn2)nc1: 0.0
- Nc1ccc(/N=C\c2ccncn2)nc1: 30.2

C9H15NOS (±0.9 kJ/mol)

- O/N=C/[C@H]1C[C@H]2CCSC[C@@H]2C1: 0.0
- O/N=C/[C@@H]1C[C@@H]2CCSC[C@@H]2C1: 5.8
- O/N=C/[C@H]1C[C@@H]2CCSC[C@H]2C1: 0.1
- O/N=C/[C@H]1C[C@@H]2CCSC[C@@H]2C1: 4.1